Computed electron affinities of radicals (gas phase, 298.15 K, from a machine-learned potential, ±0.02 eV)

| radical | anion | electron affinity (eV) |
| --- | --- | --- |
| O=C[C](C=CO)c1ccc(Cl)cc1 | O=C[C-](C=CO)c1ccc(Cl)cc1 | 2.360 |
| O=C[C](C=CS)OC(F)(F)F | O=C[C-](C=CS)OC(F)(F)F | 2.406 |
| O=CC([CH]C(=O)O)C=Cc1ccc(Cl)cc1 | O=CC(C=Cc1ccc(Cl)cc1)[CH-]C(=O)O | 2.489 |
| [O]C=CC(C=O)c1ccc(Cl)cc1 | O=CC(C=C[O-])c1ccc(Cl)cc1 | 2.546 |
| O=C[C](C=Cc1cccs1)CCl | O=C[C-](C=Cc1cccs1)CCl | 2.562 |
| O=CC(C=C[S])OC(F)(F)F | O=CC(C=C[S-])OC(F)(F)F | 3.058 |
| O=C[C](C=Cc1ccc(Cl)cc1)CC(=O)O | O=C[C-](C=Cc1ccc(Cl)cc1)CC(=O)O | 3.092 |
| O=C[C](C=Cc1ccncc1)C(=O)O | O=C[C-](C=Cc1ccncc1)C(=O)O | 3.381 |
| O=C[C](C=C[N+](=O)[O-])CCl | O=C[C-](C=C[N+](=O)[O-])CCl | 3.464 |
| [O]C(=O)CC(C=O)C=Cc1ccc(Cl)cc1 | O=CC(C=Cc1ccc(Cl)cc1)CC(=O)[O-] | 3.954 |